**Tautomeric equilibria, calculated (isolated molecules, 298.15 K, from a machine-learned potential, ±0.03 eV)**

tautomer A: tautomer B | ΔH (A to B) (eV) | ΔG (A to B) (eV)
- COC(O)=CC(N)(O)C1CO1: COC(=O)CC(N)(O)C1CO1 | -1.091 | -1.075
- C=CC(OC(=O)C=C(O)OC)OC(F)(F)F: C=CC(OC(=O)CC(=O)OC)OC(F)(F)F | -0.399 | -0.427
- C=CC(OC(O)=CC(=O)OC)OC(F)(F)F: C=CC(OC(=O)CC(=O)OC)OC(F)(F)F | -0.422 | -0.461